## Conformers, calculated (isolated molecules, atoms numbered as in the SMILES, hydrogens last, machine-learned potential, ±0.4 kJ/mol)

### Br[C@@H]1CO[C@@H](C2CC2)C1

conformer: shape | ΔE (kJ/mol)
1: O4-C5-C6-C7 -83° | 0.00
2: O4-C5-C6-C7 -33° | 0.00
3: O4-C5-C6-C7 -152° | 0.75
4: O4-C5-C6-C7 -30° | 1.47
5: O4-C5-C6-C7 77° | 6.43

### Br[C@@H]1CO[C@H](C2CC2)C1

1: O4-C5-C6-C7 -38° | 0.00
2: O4-C5-C6-C7 83° | 1.23
3: O4-C5-C6-C7 81° | 1.23
4: O4-C5-C6-C7 29° | 1.46
5: O4-C5-C6-C7 -83° | 5.05

### O=C=CCc1cccs1

1: C2-C3-C4-C5 119°; C3-C4-C5-C6 136° | 0.00
2: C2-C3-C4-C5 -113°; C3-C4-C5-C6 101° | 2.89

### Br[C@@H]1C[C@@H]1/C=C/C1CCC1

1: C3-C4-C5-C6 27°; C5-C6-C7-C8 -129° | 0.00
2: C3-C4-C5-C6 27°; C5-C6-C7-C8 114° | 0.85
3: C3-C4-C5-C6 30°; C5-C6-C7-C8 -132° | 4.15
4: C3-C4-C5-C6 19°; C5-C6-C7-C8 -139° | 4.33